**Calculated proton affinities (isolated molecules, 298.15 K, machine-learned potential, ±2 kJ/mol)**

C=C(C)CC(Cl)c1ccncc1

ion formed	atom	proton affinity (kJ/mol)
C=C(C)CC(Cl)c1cc[nH+]cc1	N	942

C=CCC(Cl)CC(=O)O

ion formed	atom	proton affinity (kJ/mol)
C=CCC(Cl)CC(O)=[OH+]	O	818

C=CCC(Cl)COC(F)(F)F

ion formed	atom	proton affinity (kJ/mol)
C=CCC(Cl)C[OH+]C(F)(F)F	O	726

C=CCC(Cl)S(C)(=O)=O

ion formed	atom	proton affinity (kJ/mol)
C=CCC(Cl)S(C)(=O)=[OH+]	O	818

CC#CC(Cl)CCO

ion formed	atom	proton affinity (kJ/mol)
CC#CC(Cl)CC[OH2+]	O	821

CC#CC(Cl)CO

ion formed	atom	proton affinity (kJ/mol)
CC#CC(Cl)C[OH2+]	O	784